Calculated conformers (gas phase, atoms numbered as in the SMILES, hydrogens last, from a machine-learned potential, ±0.4 kJ/mol)

**CS/C=C/CCc1ccccc1**

| conformer | shape | ΔE (kJ/mol) |
| --- | --- | --- |
| 1 | C1-S2-C3-C4 -138°; C3-C4-C5-C6 -108°; C4-C5-C6-C7 64°; C5-C6-C7-C8 -96° | 0.00 |
| 2 | C1-S2-C3-C4 -141°; C3-C4-C5-C6 -109°; C4-C5-C6-C7 66°; C5-C6-C7-C8 -94° | 0.08 |
| 3 | C1-S2-C3-C4 153°; C3-C4-C5-C6 -98°; C4-C5-C6-C7 69°; C5-C6-C7-C8 -93° | 1.70 |
| 4 | C1-S2-C3-C4 -142°; C3-C4-C5-C6 115°; C4-C5-C6-C7 180°; C5-C6-C7-C8 -85° | 2.61 |

**CS/C=C/CNC(C)=O**

| conformer | shape | ΔE (kJ/mol) |
| --- | --- | --- |
| 1 | C1-S2-C3-C4 149°; C3-C4-C5-N6 122°; C4-C5-N6-C7 126°; C5-N6-C7-C8 -178° | 0.00 |
| 2 | C1-S2-C3-C4 -151°; C3-C4-C5-N6 -123°; C4-C5-N6-C7 -134°; C5-N6-C7-C8 -179° | 0.05 |
| 3 | C1-S2-C3-C4 -151°; C3-C4-C5-N6 -106°; C4-C5-N6-C7 79°; C5-N6-C7-C8 -174° | 0.16 |
| 4 | C1-S2-C3-C4 -147°; C3-C4-C5-N6 115°; C4-C5-N6-C7 125°; C5-N6-C7-C8 -179° | 0.26 |